## Conformers, computed (gas phase, atoms numbered as in the SMILES, hydrogens last, machine-learned potential, ±0.004 eV)

### OC(O)C[SiH3]

conformer	shape	energy above the lowest (eV)
1	H6-O1-C2-O3 -65°; O1-C2-O3-H8 -55°; O1-C2-C4-Si5 -71°	0.000
2	H6-O1-C2-O3 -56°; O1-C2-O3-H8 -66°; O1-C2-C4-Si5 -56°	0.002
3	H6-O1-C2-O3 58°; O1-C2-O3-H8 62°; O1-C2-C4-Si5 -175°	0.017
4	H6-O1-C2-O3 -79°; O1-C2-O3-H8 69°; O1-C2-C4-Si5 174°	0.117
5	H6-O1-C2-O3 74°; O1-C2-O3-H8 -75°; O1-C2-C4-Si5 -61°	0.129

### O[C@@H]([SiH3])CBr

conformer	shape	energy above the lowest (eV)
1	H6-O1-C2-Si3 -177°; O1-C2-C4-Br5 61°	0.000
2	H6-O1-C2-Si3 -68°; O1-C2-C4-Br5 -67°	0.060
3	H6-O1-C2-Si3 54°; O1-C2-C4-Br5 178°	0.127
4	H6-O1-C2-Si3 76°; O1-C2-C4-Br5 68°	0.138

### O[C@@H]([SiH3])CCl

conformer	shape	energy above the lowest (eV)
1	H6-O1-C2-Si3 -177°; O1-C2-C4-Cl5 61°	0.000
2	H6-O1-C2-Si3 -67°; O1-C2-C4-Cl5 -68°	0.049
3	H6-O1-C2-Si3 167°; O1-C2-C4-Cl5 178°	0.123
4	H6-O1-C2-Si3 78°; O1-C2-C4-Cl5 69°	0.136
5	H6-O1-C2-Si3 53°; O1-C2-C4-Cl5 -73°	0.159

### OC[C@@H](O)B(O)O

conformer	shape	energy above the lowest (eV)
1	H8-O1-C2-C3 -169°; O1-C2-C3-O4 58°; C2-C3-O4-H12 -48°; C2-C3-B5-O6 57°; C3-B5-O6-H13 180°; hydrogen bond O4-H···O1 2.26 Å; hydrogen bond O7-H···O4 2.12 Å	0.000
2	H8-O1-C2-C3 74°; O1-C2-C3-O4 54°; C2-C3-O4-H12 -40°; C2-C3-B5-O6 59°; C3-B5-O6-H13 -179°; hydrogen bond O4-H···O1 2.26 Å; hydrogen bond O7-H···O4 2.13 Å	0.008
3	H8-O1-C2-C3 58°; O1-C2-C3-O4 -66°; C2-C3-O4-H12 173°; C2-C3-B5-O6 165°; C3-B5-O6-H13 175°; hydrogen bond O7-H···O1 1.95 Å	0.061
4	H8-O1-C2-C3 -175°; O1-C2-C3-O4 174°; C2-C3-O4-H12 137°; C2-C3-B5-O6 41°; C3-B5-O6-H13 -4°; hydrogen bond O4-H···O7 2.19 Å; hydrogen bond O6-H···O1 1.97 Å	0.074
5	H8-O1-C2-C3 -179°; O1-C2-C3-O4 -69°; C2-C3-O4-H12 -48°; C2-C3-B5-O6 64°; C3-B5-O6-H13 0°; hydrogen bond O7-H···O4 2.12 Å	0.286